**Calculated geometry (isolated molecules, Å, at the energy minimum)**

39
C13H25N
C -0.067 -2.980 -0.756
H 1.819 2.482 0.074
H -1.609 2.015 -2.505
H -1.719 -0.517 1.878
H 1.736 -1.676 2.471
H -1.537 -1.547 -0.244
C -0.016 -1.635 1.220
H -0.115 -3.446 2.468
N -0.364 -3.858 0.399
C -0.584 -3.005 1.588
H -1.836 3.257 -0.237
H -0.339 3.175 -2.900
H 0.864 1.033 1.384
C 1.502 -1.661 1.405
H -0.018 1.451 -3.024
H -0.568 4.320 -0.853
C -0.077 2.218 -0.978
C -0.537 2.207 -2.438
H 1.968 1.642 -1.475
H -0.717 1.705 1.701
C -0.440 -1.594 -0.253
C 0.054 -0.363 -0.984
H 1.998 -0.797 0.969
C 1.437 2.434 -0.946
H 1.146 -0.347 -0.999
H -0.342 -0.390 2.966
H -0.656 -3.274 -1.625
C -0.501 0.895 -0.290
C -0.756 3.405 -0.289
H -0.383 3.559 0.722
H 1.941 -2.554 0.959
H 1.684 3.378 -1.434
H -1.594 0.844 -0.395
H -1.656 -2.920 1.786
H 0.989 -3.017 -1.040
C -0.628 -0.427 1.912
H -0.277 -0.392 -2.022
H 0.399 -4.495 0.563
C -0.204 0.874 1.219
SMILES: CC(C)(C)[C@@H]1CC[C@@]2(C)CNC[C@@H]2C1

39
C13H25N
H -0.634 2.258 -3.429
H -1.377 -1.098 -0.449
H -0.306 2.906 0.235
C -0.318 -0.918 -0.655
H 0.292 -3.321 0.515
C 0.294 -1.532 1.772
C 0.370 -0.476 0.639
C -0.165 0.902 1.036
C -2.113 1.734 -1.333
C -1.139 -1.790 2.238
H 2.049 2.125 -2.388
C 0.061 1.923 -0.075
H 2.143 -0.823 2.668
H 1.168 -1.845 3.725
H 1.351 -0.446 -3.198
C 0.026 2.313 -2.557
H -0.879 -0.210 -2.592
H -2.358 2.776 -1.122
C -0.210 0.104 -1.784
H -1.233 0.830 1.259
C 0.899 -2.853 1.289
H 0.094 -1.866 -1.006
H -2.570 1.123 -0.554
C 1.200 0.260 -2.381
N 1.299 1.651 -2.867
H 1.902 -2.698 0.887
H 1.139 2.028 -0.233
H 0.974 -3.556 2.119
H -2.575 1.464 -2.283
C -0.606 1.537 -1.398
H -1.603 -0.887 2.636
C 1.121 -1.059 2.970
H 1.441 -0.355 0.428
H -1.765 -2.169 1.430
H 0.692 -0.177 3.443
H 0.322 1.256 1.945
H -1.139 -2.538 3.032
H 0.186 3.368 -2.329
H 1.969 0.059 -1.633
SMILES: CC(C)(C)[C@@H]1CC[C@@]2(C)CNC[C@H]2C1

40
C14H22N2O2
N 3.352 2.909 -4.093
C -0.943 -0.582 1.126
C 1.571 0.801 0.989
H 0.963 -0.330 2.668
H -0.967 -1.572 -1.536
H 0.275 -2.377 1.375
O 3.308 3.044 -2.633
O 2.457 1.903 -0.909
H -1.443 -3.238 0.293
H -3.178 -3.026 0.099
H 0.480 1.800 2.539
C 0.457 1.703 1.453
C -3.414 -0.433 0.623
H 2.254 -0.152 -0.826
H 0.485 2.709 1.029
C -0.844 0.979 0.985
C 1.706 0.736 -0.505
H -1.011 1.247 -0.059
C -1.859 -1.027 -1.226
H -2.437 -2.784 1.683
H -3.397 0.610 0.311
H -1.222 -0.767 2.171
C 2.626 1.997 -2.212
H 0.747 0.760 -1.024
H 0.650 -1.518 -0.110
H -4.251 -0.916 0.118
C 1.369 -0.516 1.677
H 1.687 0.317 -3.330
H -2.703 -1.447 -1.773
H 3.520 -0.221 0.976
C 0.391 -1.385 0.940
C 2.246 1.230 -3.277
N 2.734 1.865 -4.389
H -1.755 0.012 -1.540
H -3.605 -0.466 1.697
C 2.743 0.101 1.654
C -2.296 -2.638 0.610
H 3.102 0.421 2.621
C -2.109 -1.156 0.279
H -1.687 1.406 1.527
SMILES: CC(C)(C)[C@@H]1CC[C@@]2(COc3cnno3)C[C@@H]2C1

40
C14H22N2O2
C -1.245 0.579 -0.697
C -1.385 -0.005 0.712
C 1.254 0.837 -0.491
H -1.252 1.675 -0.615
O 2.607 -1.192 1.214
C -2.363 1.099 -2.883
N 5.215 -3.338 1.946
H -1.516 -1.477 -2.644
O 3.975 -2.959 1.263
H -3.196 0.868 -3.548
H 2.205 0.417 -0.822
C 4.655 -1.343 2.589
C 0.118 0.159 -1.248
C 0.326 1.658 1.806
H 0.207 0.395 -2.308
H -3.953 -0.181 -0.116
H -4.581 0.422 -1.645
H -1.509 -1.088 0.627
H -3.778 1.529 -0.530
H -3.277 -1.470 -2.665
H 0.222 -0.925 -1.148
H 4.768 -0.434 3.144
H -2.426 2.156 -2.620
N 5.544 -2.382 2.679
H -0.133 2.458 1.242
H -2.422 -1.916 -1.193
H 3.233 0.758 1.478
H 0.668 1.938 2.792
H -0.136 -0.377 2.475
C 2.356 0.143 1.700
H -2.279 0.381 1.203
C 1.138 0.663 1.016
C -2.430 0.223 -1.630
H 2.215 0.098 2.783
C -0.193 0.263 1.603
H -1.443 0.943 -3.444
H 1.273 1.901 -0.739
C -2.402 -1.246 -2.053
C 3.700 -1.745 1.700
C -3.760 0.514 -0.933
SMILES: CC(C)(C)[C@@H]1CC[C@@]2(COc3cnno3)C[C@H]2C1